# Computed enthalpies of isomers (gas phase, 298.15 K)

## C11H14N2O2 (±0.2 kcal/mol)

isomer	ΔH relative to the lowest isomer listed (kcal/mol)
CN(C)C(=O)/C=C/[C@@H](O)c1ccncc1	3.0
CN(C)C(=O)/C=C\[C@@H](O)c1ccncc1	0.0

## C6H12O2 (±0.18 kcal/mol)

isomer	ΔH relative to the lowest isomer listed (kcal/mol)
CC/C(O)=C\COC	4.0
CC/C(O)=C/COC	0.0

## C6H11BN3O3PS (±0.2 kcal/mol)

isomer	ΔH relative to the lowest isomer listed (kcal/mol)
C[P@@](C[C@@H](CC=O)B(O)O)c1nnsn1	0.7
C[P@@](C[C@H](CC=O)B(O)O)c1nnsn1	0.0

## C11H16FN5O4S (±0.3 kcal/mol)

isomer	ΔH relative to the lowest isomer listed (kcal/mol)
C[C@@]1(NC(=O)Nc2ncns2)CC[C@]2(NO)CCO[C@@]2(F)O1	6.6
C[C@@]1(NC(=O)Nc2ncns2)CC[C@@]2(NO)CCO[C@@]2(F)O1	4.6
C[C@@]1(NC(=O)Nc2ncns2)CC[C@]2(NO)CCO[C@]2(F)O1	4.1
C[C@@]1(NC(=O)Nc2ncns2)CC[C@@]2(NO)CCO[C@]2(F)O1	0.0

## C17H25NO2S2 (±0.3 kcal/mol)

isomer	ΔH relative to the lowest isomer listed (kcal/mol)
NS(=O)(=O)[C@@H]1CCC[C@@H]2CCS[C@]21CCCc1ccccc1	2.2
NS(=O)(=O)[C@@H]1CCC[C@@H]2CCS[C@@]21CCCc1ccccc1	0.9
NS(=O)(=O)[C@@H]1CCC[C@H]2CCS[C@@]21CCCc1ccccc1	0.6
NS(=O)(=O)[C@@H]1CCC[C@H]2CCS[C@]21CCCc1ccccc1	0.0

## C14H18O (±0.2 kcal/mol)

isomer	ΔH relative to the lowest isomer listed (kcal/mol)
CC(C)CC(=O)/C=C\Cc1ccccc1	1.9
CC(C)CC(=O)/C=C/Cc1ccccc1	0.0

## C9H13NO2 (±0.2 kcal/mol)

isomer	ΔH relative to the lowest isomer listed (kcal/mol)
CC(=O)C/C(=C/C(N)=O)C1CC1	2.4
CC(=O)C/C(=C\C(N)=O)C1CC1	0.0

## C15H21NO5S (±0.9 kcal/mol)

isomer	ΔH relative to the lowest isomer listed (kcal/mol)
O=C(C[C@@]1(O)C[C@@H](O)CC[C@H]1Sc1cocn1)[C@H]1CCCO1	17.6
O=S(=O)(c1ccc(OCO)nc1)[C@@H]1CCC[C@@H]2CCOC[C@H]21	11.0
COc1c(O)cccc1S(=O)(=O)[C@H]1CC[C@@H](NC(C)=O)CC1	0.0